# Conformers, calculated (isolated molecules, atoms numbered as in the SMILES, hydrogens last, from a machine-learned potential, ±0.1 kcal/mol)

## CN(C)C(c1ccccc1)c1ccccc1

conformer: shape | energy above the lowest (kcal/mol)
- 1: C1-N2-C4-C5 177°; N2-C4-C5-C6 -133°; N2-C4-C11-C12 -39° | 0.00
- 2: C1-N2-C4-C5 72°; N2-C4-C5-C6 21°; N2-C4-C11-C12 -95° | 1.16

## NC(=O)/C=C/C=C/C1CC1

- 1: H11-N1-C2-O3 8°; N1-C2-C4-C5 179°; C4-C5-C6-C7 179°; C6-C7-C8-C9 -15° | 0.00
- 2: H11-N1-C2-O3 157°; N1-C2-C4-C5 -20°; C4-C5-C6-C7 179°; C6-C7-C8-C9 -87° | 1.39
- 3: H11-N1-C2-O3 -156°; N1-C2-C4-C5 19°; C4-C5-C6-C7 -179°; C6-C7-C8-C9 36° | 1.57
- 4: H11-N1-C2-O3 5°; N1-C2-C4-C5 179°; C4-C5-C6-C7 30°; C6-C7-C8-C9 87° | 3.06
- 5: H11-N1-C2-O3 -171°; N1-C2-C4-C5 180°; C4-C5-C6-C7 28°; C6-C7-C8-C9 45° | 3.54

## NC(=O)/C=C\C=C/C1CC1

- 1: H11-N1-C2-O3 161°; N1-C2-C4-C5 -36°; C4-C5-C6-C7 175°; C6-C7-C8-C9 -148° | 0.00
- 2: H11-N1-C2-O3 -172°; N1-C2-C4-C5 -179°; C4-C5-C6-C7 -179°; C6-C7-C8-C9 -58° | 0.50
- 3: H11-N1-C2-O3 -2°; N1-C2-C4-C5 179°; C4-C5-C6-C7 179°; C6-C7-C8-C9 147° | 0.58
- 4: H11-N1-C2-O3 -179°; N1-C2-C4-C5 -180°; C4-C5-C6-C7 -180°; C6-C7-C8-C9 36° | 2.02